Reaction enthalpies from bond strengths, calculated (isolated molecules, 298.15 K, bond dissociation enthalpies in kJ/mol, from a machine-learned potential, ±3 kJ/mol):

CCCC(=NO)Oc1ccccc1 + CCl -> C + CC(Cl)CC(=NO)Oc1ccccc1
Broken: H-C in CCCC(=NO)Oc1ccccc1 415, C-Cl in CCl 350
Formed: H-C in C 438, C-Cl in CC(Cl)CC(=NO)Oc1ccccc1 357
ΔH = 765 - 795 = -30 kJ/mol